Reaction thermochemistry, calculated (isolated molecules, 298.15 K, ±3 kJ/mol)

reaction: ΔH (kJ/mol) | ΔG (kJ/mol)
CN(C)CN=CCC(F)(F)F + ClCl = CN(CCl)CN=CCC(F)(F)F + Cl: -138 | -135
CN(C)CN=CCC(F)(F)F + C = CCC=NCN(C)C + FC(F)F: 33 | 25
CN(C)CN=CCC(F)(F)F + [H][H] = CN(C)CNCCC(F)(F)F: -92 | -55
CN(C)CN=CCC(F)(F)F + ClCl = CN(C)C(Cl)N=CCC(F)(F)F + Cl: -149 | -146
CN(C)CN=CCC(F)(F)F + C = C=NCN(C)C + CCC(F)(F)F: 24 | 15